Molecules relaxed and distorted: calculated positions (Å); atoms in the order of the SMILES, hydrogens last

O=C(/C=C(\O)F)CC(F)F

Relaxed:
O1: at (1.170, 0.170, -0.871)
C2: at (0.212, 0.285, -0.080)
C3: at (-0.933, 1.082, -0.380)
C4: at (-0.932, 1.730, -1.581)
O5: at (0.008, 1.680, -2.458)
F6: at (-1.937, 2.486, -1.942)
C7: at (0.288, -0.434, 1.243)
C8: at (0.681, -1.877, 1.048)
F9: at (-0.325, -2.538, 0.414)
F10: at (0.846, -2.467, 2.259)
H11: at (-1.769, 1.174, 0.289)
H12: at (0.701, 1.059, -2.035)
H13: at (-0.655, -0.396, 1.783)
H14: at (1.059, 0.049, 1.844)
H15: at (1.590, -2.005, 0.467)

25.3 kJ/mol higher:
O1: at (1.140, 0.193, -0.865)
C2: at (0.226, 0.267, -0.089)
C3: at (-0.898, 1.116, -0.376)
C4: at (-0.950, 1.707, -1.573)
O5: at (0.036, 1.715, -2.435)
F6: at (-1.930, 2.497, -1.978)
C7: at (0.259, -0.436, 1.249)
C8: at (0.671, -1.889, 1.050)
F9: at (-0.316, -2.519, 0.403)
F10: at (0.811, -2.467, 2.241)
H11: at (-1.756, 1.163, 0.288)
H12: at (0.694, 1.086, -2.032)
H13: at (-0.664, -0.358, 1.811)
H14: at (1.068, 0.043, 1.892)
H15: at (1.605, -1.973, 0.454)

C=C/C=C(/C=O)C(=O)[S@@](C)=O

Relaxed:
C1: at (-2.422, -2.667, -1.062)
C2: at (-1.356, -1.942, -0.700)
C3: at (-1.326, -0.505, -0.868)
C4: at (-0.317, 0.316, -0.517)
C5: at (-0.412, 1.759, -0.787)
O6: at (0.534, 2.509, -0.711)
C7: at (0.922, -0.170, 0.152)
O8: at (1.690, -0.989, -0.273)
S9: at (1.142, 0.463, 1.886)
C10: at (2.629, 1.403, 1.502)
O11: at (0.040, 1.405, 2.179)
H12: at (-3.295, -2.198, -1.495)
H13: at (-2.442, -3.739, -0.938)
H14: at (-0.484, -2.424, -0.279)
H15: at (-2.207, -0.048, -1.309)
H16: at (-1.405, 2.110, -1.111)
H17: at (3.364, 0.713, 1.094)
H18: at (2.369, 2.186, 0.794)
H19: at (2.976, 1.818, 2.444)

22.1 kJ/mol higher:
C1: at (-2.402, -2.650, -1.061)
C2: at (-1.353, -1.925, -0.731)
C3: at (-1.323, -0.492, -0.857)
C4: at (-0.325, 0.346, -0.481)
C5: at (-0.409, 1.735, -0.747)
O6: at (0.551, 2.507, -0.711)
C7: at (0.894, -0.159, 0.129)
O8: at (1.682, -1.000, -0.289)
S9: at (1.148, 0.455, 1.909)
C10: at (2.649, 1.392, 1.479)
O11: at (0.026, 1.407, 2.152)
H12: at (-3.324, -2.226, -1.483)
H13: at (-2.423, -3.753, -0.926)
H14: at (-0.465, -2.431, -0.333)
H15: at (-2.201, -0.051, -1.331)
H16: at (-1.396, 2.118, -1.119)
H17: at (3.382, 0.718, 1.057)
H18: at (2.368, 2.200, 0.795)
H19: at (2.978, 1.850, 2.427)